One bond to hydrogen stretched or pressed, computed positions (Å) and forces (meV/Å, ±9). Atoms in the order of the SMILES, hydrogens last

molecule                     bond     relaxed length (Å)  length (Å)  force on H, away from its neighbour (meV/Å)  energy above the relaxed shape (meV)
CC#C[C@H]1CC[C@H](CCO)C1     C9–H23   1.095               0.964       6135                                         351
C=CC/C=N\OC(=O)C[Si](C)(C)C  C12–H25  1.092               0.961       6299                                         360

CC#C[C@H]1CC[C@H](CCO)C1:

Positions:
C1 0.955 0.932 -4.001
C2 1.083 1.093 -2.556
C3 1.196 1.233 -1.362
C4 1.303 1.382 0.092
C5 0.009 1.956 0.699
C6 -0.935 0.745 0.848
C7 -0.047 -0.517 0.715
C8 -0.341 -1.599 1.743
C9 -1.744 -2.175 1.636
O10 -1.970 -2.860 0.412
C11 1.388 0.016 0.786
H12 -0.077 0.725 -4.278
H13 1.573 0.109 -4.355
H14 1.267 1.837 -4.520
H15 2.164 2.010 0.323
H16 0.246 2.370 1.680
H17 -0.412 2.755 0.093
H18 -1.436 0.767 1.817
H19 -1.713 0.759 0.087
H20 -0.179 -0.932 -0.287
H21 0.378 -2.415 1.639
H22 -0.216 -1.180 2.747
H23 -2.399 -1.478 1.757
H24 -1.903 -2.916 2.416
H25 -1.890 -2.227 -0.303
H26 2.111 -0.654 0.325
H27 1.674 0.171 1.829

Forces:
C1 6 16 -22
C2 0 4 47
C3 -2 -2 -36
C4 -7 -5 22
C5 4 34 -20
C6 7 -14 25
C7 0 23 32
C8 73 -116 -17
C9 4007 -4172 -594
O10 7 -117 -105
C11 -35 6 -40
H12 -6 -4 0
H13 1 -1 0
H14 1 -11 6
H15 -6 -4 -5
H16 0 -2 1
H17 9 -20 10
H18 4 0 -8
H19 -15 2 -17
H20 0 -9 -19
H21 25 15 9
H22 10 15 16
H23 -4182 4433 707
H24 84 -81 1
H25 -6 21 -24
H26 12 -9 1
H27 9 1 27

C=CC/C=N\OC(=O)C[Si](C)(C)C:

Positions:
C1 4.157 -2.222 -0.228
C2 3.353 -1.167 -0.109
C3 3.358 -0.241 1.076
C4 2.027 -0.267 1.767
N5 0.972 0.364 1.427
O6 1.234 1.145 0.279
C7 0.156 1.868 -0.191
O8 0.366 2.542 -1.162
C9 -1.162 1.707 0.473
Si10 -2.186 0.363 -0.398
C11 -1.172 -1.192 -0.576
C12 -3.694 0.049 0.653
C13 -2.663 1.015 -2.075
H14 4.880 -2.467 0.538
H15 4.119 -2.859 -1.100
H16 2.636 -0.936 -0.888
H17 3.562 0.777 0.746
H18 4.132 -0.547 1.779
H19 1.883 -0.898 2.636
H20 -1.066 1.463 1.527
H21 -1.697 2.647 0.345
H22 -1.749 -1.964 -1.087
H23 -0.270 -1.008 -1.162
H24 -0.865 -1.580 0.395
H25 -3.449 -0.299 1.515
H26 -4.355 -0.676 0.176
H27 -4.263 0.966 0.810
H28 -3.174 0.251 -2.663
H29 -1.778 1.336 -2.626
H30 -3.329 1.874 -1.989

Forces:
C1 -12 19 4
C2 -1 -14 -20
C3 28 -8 13
C4 12 16 0
N5 -13 -8 5
O6 3 1 -9
C7 0 6 4
O8 3 2 -2
C9 0 -5 14
Si10 -68 37 -65
C11 27 7 9
C12 -1568 2175 -5373
C13 16 -21 -17
H14 1 -7 7
H15 -1 -1 -3
H16 7 3 5
H17 -4 -7 4
H18 -19 10 -15
H19 -2 -10 8
H20 2 3 -11
H21 -1 -2 1
H22 -5 -8 -7
H23 -12 -3 6
H24 0 -3 -4
H25 1622 -2278 5644
H26 -7 59 -93
H27 -10 17 -108
H28 2 6 9
H29 3 6 -13
H30 -2 8 5